Geometry, computed (gas phase, Å, at the energy minimum):

O=CCC=C=CCO, C6H8O2:

Rotational constants (GHz): 5.325, 0.727, 0.683

16
O=CCC=C=CCO C6H8O2
C 1.56 -0.69 -1.25
H -1.69 2.58 0.95
C -0.27 1.04 1.39
O 0.28 -2.46 -2.27
H 1.61 -1.41 -3.35
H -2.11 0.99 0.31
H 0.29 1.54 2.18
H 0.68 -1.93 0.36
C 0.80 -0.91 0.02
C 1.11 -1.59 -2.38
C -1.68 1.51 1.16
C 0.27 0.06 0.72
O -2.48 1.36 2.32
H 1.48 0.35 -1.59
H -2.49 0.43 2.55
H 2.63 -0.88 -1.11

O=CCC=C=CS, C5H6OS:

Rotational constants (GHz): 5.414, 0.810, 0.750

13
O=CCC=C=CS C5H6OS
H 0.93 0.72 2.00
H 2.14 -1.47 2.00
S -2.63 -0.47 -2.28
H -2.75 1.48 -0.87
C 1.91 -0.90 1.08
C 0.71 0.00 1.19
H 1.19 1.24 -0.58
C 0.38 0.72 -0.08
C -0.82 0.74 -0.60
H -1.49 -1.17 -2.37
H -0.14 -0.59 1.54
O 2.60 -1.00 0.10
C -2.02 0.72 -1.12

O=[N+]([O-])C=C=CCCCl, C5H6ClNO2:

Rotational constants (GHz): 3.826, 0.481, 0.457

15
O=[N+]([O-])C=C=CCCCl C5H6ClNO2
H 1.28 1.17 -0.41
C 1.59 0.60 1.62
H 2.53 -0.06 -0.19
C -0.53 -0.61 -0.89
C 1.54 0.27 0.14
Cl 2.17 -0.80 2.57
H 0.61 0.86 2.00
H 0.68 -1.78 0.30
N -2.82 0.10 -0.98
C 0.53 -0.81 -0.16
O -2.79 0.38 0.21
H 2.29 1.41 1.80
H -1.70 -0.56 -2.67
O -3.79 0.21 -1.72
C -1.59 -0.40 -1.61

O=[N+]([O-])C=C=CCCc1ccccc1, C11H11NO2:

Rotational constants (GHz): 1.433, 0.335, 0.295

25
O=[N+]([O-])C=C=CCCc1ccccc1 C11H11NO2
H -0.29 -1.65 -0.90
H -0.37 0.66 -1.54
C 0.64 0.79 -1.19
C 1.27 -0.24 -0.50
C 1.32 1.99 -1.43
H -0.51 0.62 1.66
C 0.53 -1.52 -0.19
H 1.20 -2.37 -0.29
H 0.75 -1.48 1.96
C 2.62 2.16 -0.98
H -4.33 -0.63 1.78
H 4.27 1.26 0.06
C -2.26 -0.39 1.29
O -5.26 -0.28 -0.42
H 3.14 3.09 -1.17
C -0.96 -0.34 1.45
H 3.08 -0.86 0.49
H -0.61 -2.45 1.40
O -3.24 -0.01 -1.19
C -0.06 -1.53 1.23
C 3.25 1.13 -0.29
N -4.04 -0.23 -0.29
H 0.82 2.78 -1.97
C 2.58 -0.06 -0.05
C -3.54 -0.44 1.07